## Isomers, computed (gas phase, 298.15 K)

### C8H13NO2 (±0.9 kJ/mol)

isomer,relative enthalpy (kJ/mol)
COC/N=C/C=C/CC(C)=O,0.0
COC/N=C/C=C\CC(C)=O,6.1
COC/N=C\C=C\CC(C)=O,13.7
COC/N=C\C=C/CC(C)=O,21.2

### C10H16O2 (±0.9 kJ/mol)

isomer,relative enthalpy (kJ/mol)
CC(=O)/C=C/C(=O)CC(C)(C)C,0.0
CC(=O)/C=C\C(=O)CC(C)(C)C,14.4

### C10H17FO (±0.9 kJ/mol)

isomer,relative enthalpy (kJ/mol)
C=C[C@H](OC/C=C\F)C(C)(C)C,0.0
C=C[C@H](OC/C=C/F)C(C)(C)C,0.1

### C10H16O4 (±3 kJ/mol)

isomer,relative enthalpy (kJ/mol)
CC(C)(C)C(=O)/C=C/[C@H](O)CC(=O)O,0.0
COC(=O)[C@H](O)/C=C/C(=O)C(C)(C)C,54.7